## Computed reaction energies (isolated molecules, 298.15 K, ±0.02 to 0.05 eV)

reaction	ΔH (eV)
CC(C)(C)c1cccc(S(=O)(=O)NCCN)c1Cl + hydrogen chloride, Cl → CC(C)(C)c1cccc(S(=O)(=O)NCCN)c1 + chlorine, ClCl	0.886
CC(C)(C)c1cc([N+](=O)[O-])cc(S(=O)(=O)NCCN)c1 + water, O → CC(C)(C)c1cccc(S(=O)(=O)NCCN)c1 + nitric acid, O[N+](=O)[O-]	1.289
CC(C)c1csc(C(C)(O)O)n1 → CC(=O)c1nc(C(C)C)cs1 + water, O	0.123
CC(=O)c1nc(C(C)C)c([N+](=O)[O-])s1 + water, O → CC(=O)c1nc(C(C)C)cs1 + nitric acid, O[N+](=O)[O-]	0.989
C=CC1CC=CCC1 + water, O → C=CC1CCCC(O)C1	-0.456
C=CC1C=CCCC1 + water, O → C=CC1CCCC(O)C1	-0.481
COC(=O)N1CC(Cl)([N+](=O)[O-])CC1=O + hydrogen chloride, Cl → COC(=O)N1CC([N+](=O)[O-])CC1=O + chlorine, ClCl	1.049
methanol, CO + O=C(O)N1CC([N+](=O)[O-])CC1=O → COC(=O)N1CC([N+](=O)[O-])CC1=O + water, O	0.024
C=COCC=CC(=O)O + propane, CCC → C=COC(C=CC(=O)O)CC + methane, C	-0.249
CCC(C=CC(=O)O)OCCBr → C=COC(C=CC(=O)O)CC + hydrogen bromide, Br	0.586
CSc1cc(-c2ccc(Cl)cc2Cl)n[nH]1 + hydrogen chloride, Cl → CSc1cc(-c2ccc(Cl)cc2)n[nH]1 + chlorine, ClCl	1.167
ClCSc1cc(-c2ccc(Cl)cc2)n[nH]1 + hydrogen chloride, Cl → CSc1cc(-c2ccc(Cl)cc2)n[nH]1 + chlorine, ClCl	1.178
C#CC1OCCC(OCc2ccc3ncoc3c2)C(F)C1Cl + hydrogen chloride, Cl → C#CC1CC(F)C(OCc2ccc3ncoc3c2)CCO1 + chlorine, ClCl	1.131
C#CC1(Cl)CC(F)C(OCc2ccc3ncoc3c2)CCO1 + hydrogen chloride, Cl → C#CC1CC(F)C(OCc2ccc3ncoc3c2)CCO1 + chlorine, ClCl	1.144
CC(C)(C)C(N)C(F)(F)c1nc[nH]c1C=NO + CC(F)F → CC(C)(CC(F)F)C(N)C(F)(F)c1nc[nH]c1C=NO + methane, C	-0.032
CC(C)(CC(F)F)C(N)(Cl)C(F)(F)c1nc[nH]c1C=NO + hydrogen chloride, Cl → CC(C)(CC(F)F)C(N)C(F)(F)c1nc[nH]c1C=NO + chlorine, ClCl	1.197
CC(C)(CN)CCc1cccc(Cl)c1 + hydrogen chloride, Cl → CC(C)(CN)CCc1ccccc1 + chlorine, ClCl	1.266
CC(C)(CCc1ccccc1)C(N)Cl + hydrogen chloride, Cl → CC(C)(CN)CCc1ccccc1 + chlorine, ClCl	1.538
CN(C)c1cccc(S(=O)(=O)NCCO)c1 → CN(C)c1cccc(S(=O)(=O)NCC=O)c1 + hydrogen, [H][H]	0.838
CN(CCl)c1cccc(S(=O)(=O)NCC=O)c1 + hydrogen chloride, Cl → CN(C)c1cccc(S(=O)(=O)NCC=O)c1 + chlorine, ClCl	1.415
C#Cc1nc(CN)sc1Cl + hydrogen chloride, Cl → C#Cc1csc(CN)n1 + chlorine, ClCl	1.096
C#Cc1csc(C)n1 + methylamine, CN → C#Cc1csc(CN)n1 + methane, C	-0.173
CS(=O)(=O)C1CCC(=O)C(Cc2ccc([N+](=O)[O-])cc2)C1 + water, O → CS(=O)(=O)C1CCC(=O)C(Cc2ccccc2)C1 + nitric acid, O[N+](=O)[O-]	1.322
CS(=O)(=O)C1CCC(=O)C(C(Cl)c2ccccc2)C1 + hydrogen chloride, Cl → CS(=O)(=O)C1CCC(=O)C(Cc2ccccc2)C1 + chlorine, ClCl	1.200